Acidities (calculated, gas phase, 298.15 K, ±2 kJ/mol)

**CC(=O)COC(=N)Cc1ccco1**

{"ion_formed": "CC(=O)[CH-]OC(=N)Cc1ccco1", "atom": "C", "deprotonation_enthalpy_kj_per_mol": 1497.8}
{"ion_formed": "[CH2-]C(=O)COC(=N)Cc1ccco1", "atom": "C", "deprotonation_enthalpy_kj_per_mol": 1514.8}

**O=S(=O)(O)OCc1ccncc1**

{"ion_formed": "O=S(=O)([O-])OCc1ccncc1", "atom": "O", "deprotonation_enthalpy_kj_per_mol": 1279.5}

**C#Cc1ccnc(C=C)c1**

{"ion_formed": "[C-]#Cc1ccnc(C=C)c1", "atom": "C", "deprotonation_enthalpy_kj_per_mol": 1519.5}

**O=C(Cc1ccc(C(F)(F)F)cc1)c1cccs1**

{"ion_formed": "O=C([CH-]c1ccc(C(F)(F)F)cc1)c1cccs1", "atom": "C", "deprotonation_enthalpy_kj_per_mol": 1402.0}

**On1cccc1**

{"ion_formed": "[O-]n1cccc1", "atom": "O", "deprotonation_enthalpy_kj_per_mol": 1457.1}

**COC(O)(CCl)Cc1ccc(C(F)(F)F)cc1**

{"ion_formed": "COC([O-])(CCl)Cc1ccc(C(F)(F)F)cc1", "atom": "O", "deprotonation_enthalpy_kj_per_mol": 1443.2}